Enthalpies of isomers of C20H26N2S (calculated, isolated molecules, 298.15 K, ±0.014 eV)

isomer: relative enthalpy (eV)
c1cc(S[C@@H]2CCCCC[C@@H]3CCCN[C@@H]32)c2cnccc2c1: 0.000
c1cc(S[C@@H]2CCCCC[C@H]3CCCN[C@H]32)c2cnccc2c1: 0.186
c1cc(S[C@@H]2CCCCC[C@H]3CCCN[C@@H]32)c2cnccc2c1: 0.043
c1cc(S[C@@H]2CCCCC[C@@H]3CCCN[C@H]32)c2cnccc2c1: 0.116